Bonds broken and formed, calculated (gas phase, 298.15 K, bond dissociation enthalpies in kJ/mol, machine-learned potential, ±1.8 kJ/mol):

CC(=O)NC=CS + [H][H] -> C=CNC(C)=O + S; broken C-S in CC(=O)NC=CS 373.6, H-H in [H][H] 435.4; formed C-H in C=CNC(C)=O 471.2, S-H in S 380.5; ΔH 809.0 - 851.7 = -42.7 kJ/mol